# Binding of pairs of molecules (computed, isolated molecules, best geometry found, against the relaxed molecules far apart, ±0.1 kcal/mol)

pair	energy gained on contact (kcal/mol)
C=NCB(O)O with c1ccoc1	3.2
FC[SiH3] with OC=O	3.7
OC[C@@H](Br)CF with FC(F)F	3.8
Cl with c1ccc2ccccc2c1	3.9
C=CCSSC with COC	4.2
C=NCC(C)C with N	4.6
CC=O with O=CC=O	4.7
C=NC[N+](=O)[O-] with CC(C)=O	6.8
OC/C=C/P with NC=O	6.9
O=C(Br)C1CC1 with OC=O	7.3
NN with BrBr	8.6
S/C=N/CCl with CNC	9.1

21
C=NCB(O)O and c1ccoc1, energy gained on contact 3.2 kcal/mol
C -2.4441 -0.0264 -1.1640
N -1.6682 -0.6418 -0.3732
C -1.3749 -2.0354 -0.6678
B 0.1847 -2.2961 -0.7503
O 0.5964 -3.4952 -1.2465
O 1.1111 -1.3982 -0.3332
H -2.6692 1.0185 -0.9775
H -2.9047 -0.5034 -2.0333
H -1.8848 -2.3935 -1.5705
H -1.7486 -2.6367 0.1667
H 1.5527 -3.5726 -1.2284
H 0.7283 -0.5824 0.0079
C 0.3250 1.5052 1.3066
C 1.3932 1.9902 2.1302
C 2.2199 2.6760 1.3056
O 1.7518 2.6575 0.0296
C 0.5984 1.9398 0.0512
H -0.5267 0.9139 1.5922
H 1.5252 1.8447 3.1871
H 3.1401 3.2077 1.4585
H 0.0945 1.8281 -0.8908

13
FC[SiH3] and OC=O, energy gained on contact 3.7 kcal/mol
F -2.2135 1.3283 -0.0956
C -1.4889 0.6090 0.8656
Si 0.2603 1.3012 0.9618
H -1.4856 -0.4395 0.5743
H -2.0148 0.7030 1.8165
H 0.8701 1.2921 -0.3859
H 0.2151 2.7012 1.4212
H 1.0765 0.4951 1.8845
O 1.2316 -1.0357 -2.1529
C 0.9054 -1.9921 -1.2815
O 0.5011 -1.8009 -0.1671
H 1.0844 -0.1839 -1.7154
H 1.0584 -2.9780 -1.7255

17
OC[C@@H](Br)CF and FC(F)F, energy gained on contact 3.8 kcal/mol
O 0.2946 -1.3300 1.0277
C -0.7710 -0.5957 0.4621
C -0.6306 -0.4266 -1.0353
Br -0.6800 -2.1818 -1.8916
C -1.7539 0.3814 -1.6439
F -1.7190 1.6552 -1.0992
H 0.2842 -2.2063 0.6321
H -1.7366 -1.0563 0.6899
H -0.7432 0.3928 0.9175
H 0.3394 -0.0073 -1.2868
H -1.6368 0.4664 -2.7216
H -2.7223 -0.0615 -1.4123
F 1.3236 1.5659 2.1377
C 2.2968 0.9275 1.4880
F 2.1444 1.1677 0.1827
F 3.4620 1.4451 1.8695
H 2.2484 -0.1365 1.6836